**Bonds broken and formed (computed, gas phase, 298.15 K, bond dissociation enthalpies in kJ/mol, from a machine-learned potential, ±2 kJ/mol)**

NC(=O)C(CO)c1nnon1 + ammonia (N) → urea (NC(N)=O) + OCCc1nnon1
Broken: C-C in NC(=O)C(CO)c1nnon1 328.3, N-H in ammonia (N) 448.6
Formed: C-N in urea (NC(N)=O) 405.5, C-H in OCCc1nnon1 387.4
ΔH = 776.9 - 792.9 = -16.0 kJ/mol